Molecules relaxed and distorted, calculated positions (Å). Atoms in the order of the SMILES, hydrogens last

# CC#C[C@H]1CC[C@H](CC#N)C1=O

182.5 kcal/mol higher:
atom x y z
C1 -1.330 4.505 -0.710
C2 -0.681 3.096 -0.261
C3 -0.242 2.198 0.077
C4 0.401 0.725 0.478
C5 -0.649 -0.237 1.325
C6 -0.039 -1.459 1.104
C7 0.227 -1.586 -0.264
C8 1.088 -2.769 -0.792
C9 0.604 -4.033 -0.488
N10 0.082 -4.966 -0.336
C11 0.811 0.011 -0.596
O12 1.337 0.054 -1.607
H13 -2.272 4.319 -0.510
H14 -1.004 4.549 -2.101
H15 -0.646 5.180 -0.374
H16 1.248 0.961 1.225
H17 -0.689 0.151 2.378
H18 -1.505 0.025 0.932
H19 -0.771 -2.325 1.375
H20 0.834 -1.674 1.704
H21 -0.757 -1.668 -0.836
H22 2.091 -2.444 -0.127
H23 1.320 -2.498 -1.860

Relaxed:
atom x y z
C1 -1.154 4.355 -0.822
C2 -0.615 3.091 -0.332
C3 -0.156 2.050 0.069
C4 0.357 0.773 0.537
C5 -0.610 -0.070 1.381
C6 -0.104 -1.504 1.196
C7 0.223 -1.565 -0.294
C8 1.177 -2.657 -0.755
C9 0.609 -3.986 -0.535
N10 0.132 -5.021 -0.337
C11 0.769 -0.175 -0.602
O12 1.444 0.111 -1.555
H13 -2.225 4.415 -0.639
H14 -0.984 4.453 -1.892
H15 -0.675 5.197 -0.323
H16 1.278 0.936 1.109
H17 -0.634 0.248 2.420
H18 -1.617 0.027 0.975
H19 -0.828 -2.256 1.499
H20 0.807 -1.660 1.779
H21 -0.715 -1.645 -0.854
H22 2.120 -2.588 -0.212
H23 1.403 -2.529 -1.813

# O=C[C@H]1C=C(c2cccs2)C1

Relaxed:
atom x y z
O1 2.748 1.752 3.156
C2 1.967 1.504 2.270
C3 1.644 0.127 1.772
C4 0.154 -0.163 1.727
C5 0.098 -0.200 0.381
C6 -0.931 -0.396 -0.609
C7 -0.773 -0.398 -1.973
C8 -1.990 -0.614 -2.670
C9 -3.051 -0.771 -1.824
S10 -2.581 -0.658 -0.182
C11 1.580 0.047 0.208
H12 1.413 2.314 1.757
H13 2.279 -0.607 2.264
H14 -0.580 -0.276 2.512
H15 0.185 -0.250 -2.448
H16 -2.076 -0.648 -3.745
H17 -4.082 -0.945 -2.078
H18 2.148 -0.786 -0.204
H19 1.851 0.967 -0.314

56.1 kcal/mol higher:
atom x y z
O1 2.765 1.690 3.092
C2 2.031 1.483 2.362
C3 1.619 0.072 1.812
C4 0.161 -0.196 1.706
C5 0.108 -0.230 0.351
C6 -0.899 -0.438 -0.620
C7 -0.764 -0.378 -1.988
C8 -2.090 -0.689 -2.659
C9 -3.021 -0.714 -1.793
S10 -2.555 -0.680 -0.154
C11 1.625 0.086 0.215
H12 1.396 2.325 1.717
H13 2.268 -0.615 2.251
H14 -0.547 -0.312 2.445
H15 0.118 -0.268 -2.493
H16 -2.007 -0.668 -3.798
H17 -4.145 -0.903 -2.082
H18 2.164 -0.709 -0.262
H19 1.841 1.085 -0.276